Computed effects of one substituent (gas phase, 298.15 K, machine-learned potential, ±2 kJ/mol)

Deprotonation enthalpy:

| substituent | molecule | product | deprotonation enthalpy (kJ/mol) |
| --- | --- | --- | --- |
| trifluoromethyl | COC(=O)C1CC(=O)N(C(F)(F)F)C1 | COC(=O)[C-]1CC(=O)N(C(F)(F)F)C1 | 1477 |
| hydroxy | COC(=O)C1CC(=O)N(O)C1 | COC(=O)[C-]1CC(=O)N(O)C1 | 1492 |
| isopropyl | COC(=O)C1CC(=O)N(C(C)C)C1 | COC(=O)[C-]1CC(=O)N(C(C)C)C1 | 1511 |
| methoxy | COC(=O)C1CC(=O)N(OC)C1 | COC(=O)[C-]1CC(=O)N(OC)C1 | 1501 |
| methylthio | COC(=O)C1CC(=O)N(SC)C1 | COC(=O)[C-]1CC(=O)N(SC)C1 | 1499 |
| vinyl | C=CN1CC(C(=O)OC)CC1=O | C=CN1C[C-](C(=O)OC)CC1=O | 1495 |
| bromo | COC(=O)C1CC(=O)N(Br)C1 | COC(=O)[C-]1CC(=O)N(Br)C1 | 1485 |
| ethyl | CCN1CC(C(=O)OC)CC1=O | CCN1C[C-](C(=O)OC)CC1=O | 1510 |
| cyano | COC(=O)C1CC(=O)N(C#N)C1 | COC(=O)[C-]1CC(=O)N(C#N)C1 | 1457 |
| tert-butyl | COC(=O)C1CC(=O)N(C(C)(C)C)C1 | COC(=O)[C-]1CC(=O)N(C(C)(C)C)C1 | 1512 |
| dimethylamino | COC(=O)C1CC(=O)N(N(C)C)C1 | COC(=O)[C-]1CC(=O)N(N(C)C)C1 | 1509 |
| H | COC(=O)C1CNC(=O)C1 | COC(=O)[C-]1CNC(=O)C1 | 1508 |

| substituent | molecule | product | deprotonation enthalpy (kJ/mol) |
| --- | --- | --- | --- |
| carbamoyl | NC(=O)CNc1cccc(N)c1 | NC(=O)C[N-]c1cccc(N)c1 | 1489 |
| tert-butyl | CC(C)(C)CNc1cccc(N)c1 | CC(C)(C)C[N-]c1cccc(N)c1 | 1512 |
| cyano | N#CCNc1cccc(N)c1 | N#CC[N-]c1cccc(N)c1 | 1472 |
| isopropyl | CC(C)CNc1cccc(N)c1 | CC(C)C[N-]c1cccc(N)c1 | 1520 |
| formyl | Nc1cccc(NCC=O)c1 | Nc1cccc([N-]CC=O)c1 | 1494 |
| benzyl | Nc1cccc(NCCc2ccccc2)c1 | Nc1cccc([N-]CCc2ccccc2)c1 | 1517 |
| hydroxymethyl | Nc1cccc(NCCO)c1 | Nc1cccc([N-]CCO)c1 | 1489 |
| amino | NCNc1cccc(N)c1 | NC[N-]c1cccc(N)c1 | 1517 |
| H | CNc1cccc(N)c1 | C[N-]c1cccc(N)c1 | 1532 |
| mercapto | Nc1cccc(NCS)c1 | Nc1cccc([N-]CS)c1 | 1496 |
| phenyl | Nc1cccc(NCc2ccccc2)c1 | Nc1cccc([N-]Cc2ccccc2)c1 | 1512 |
| vinyl | C=CCNc1cccc(N)c1 | C=CC[N-]c1cccc(N)c1 | 1520 |

Oxime formation with NO:

| substituent | molecule | product | reaction enthalpy (kJ/mol) |
| --- | --- | --- | --- |
| isopropenyl | C=C(C)CC(=O)COC(F)(F)F | C=C(C)CC(COC(F)(F)F)=NO + O | -53 |
| hydroxy | O=C(CO)COC(F)(F)F | OCC(COC(F)(F)F)=NO + O | -42 |
| fluoromethyl | O=C(CCF)COC(F)(F)F | ON=C(CCF)COC(F)(F)F + O | -53 |
| acetoxy | CC(=O)OCC(=O)COC(F)(F)F | CC(=O)OCC(COC(F)(F)F)=NO + O | -46 |
| H | CC(=O)COC(F)(F)F | CC(COC(F)(F)F)=NO + O | -50 |
| methylsulfonyl | CS(=O)(=O)CC(=O)COC(F)(F)F | CS(=O)(=O)CC(COC(F)(F)F)=NO + O | -57 |